## Bond lengths and angles of CC(=O)OCC(=O)[C@H](O)Br (calculated, isolated molecules, atoms numbered as in the SMILES, hydrogens last)

| bond | length (Å) |
| --- | --- |
| C1-C2 | 1.494 |
| C2=O3 | 1.206 |
| C2-O4 | 1.349 |
| O4-C5 | 1.424 |
| C5-C6 | 1.517 |
| C6=O7 | 1.207 |
| C6-C8 | 1.514 |
| C8-O9 | 1.351 |
| C8-Br10 | 2.011 |

| angle | value (degrees) |
| --- | --- |
| C1-C2-O3 | 126.3 |
| C1-C2-O4 | 111.7 |
| O3-C2-O4 | 122.0 |
| C2-O4-C5 | 113.0 |
| O4-C5-C6 | 110.7 |
| C5-C6-O7 | 122.6 |
| C5-C6-C8 | 118.4 |
| O7-C6-C8 | 118.9 |
| C6-C8-O9 | 112.3 |
| C6-C8-Br10 | 102.2 |
| O9-C8-Br10 | 112.7 |